**Calculated enthalpies of isomers (isolated molecules, 298.15 K)**

**C11H15NS (±0.2 kcal/mol)**

isomer,relative enthalpy (kcal/mol)
CSC/C=C/c1cccc(CN)c1,0.0
CSC/C=C\c1cccc(CN)c1,1.8

**C7H16N4 (±0.5 kcal/mol)**

isomer,relative enthalpy (kcal/mol)
C[C@H]1CN[C@@]2(N)NCC[C@@]12N,0.0
NN[C@H]1NCC[C@@H]2NCC[C@H]12,30.2
C=C[C@H]1N[C@@H](N(C)C)N[C@@H]1N,31.2
NN[C@H]1C[C@@H]2NCC[C@@H]2CN1,31.8
CN(C)[C@H]1[C@@H](N)N[C@]2(N)C[C@H]12,35.7

**C6H8BNO3 (±0.2 kcal/mol)**

isomer,relative enthalpy (kcal/mol)
C#CC[C@H]1NC(=O)[C@H]1B(O)O,0.0
C#CC[C@H]1NC(=O)[C@@H]1B(O)O,0.2

**C5H9NO2 (±0.18 kcal/mol)**

isomer,relative enthalpy (kcal/mol)
C[C@H]1C[C@@H](N)OC1=O,0.0
C[C@H]1C[C@H](N)OC1=O,0.9

**C12H13NO2 (±0.2 kcal/mol)**

isomer,relative enthalpy (kcal/mol)
CC(=O)/C=C/C(=O)Cc1ccc(N)cc1,0.0
CC(=O)/C=C\C(=O)Cc1ccc(N)cc1,3.6

**C14H18N2O2 (±0.8 kcal/mol)**

isomer,relative enthalpy (kcal/mol)
NC(=O)c1cccc(C(=O)NC2CCCCC2)c1,0.0
O=C[C@H]1CNCCC[C@H]1NC(=O)c1ccccc1,34.2
O=C(N[C@H]1CCO[C@H]2CC[C@H]2C1)c1ccccn1,45.1
NCc1cc([C@H](O)[C@H]2CCNC2)cc2occc12,48.6
CC(=O)c1nccc(OC[C@H]2CC[C@@H]3CC[C@@H]32)n1,54.4
CO[C@]1(/C=N/O)C[C@@H]2CCC[C@@H]2c2ccncc21,79.5

**C17H28N2 (±0.3 kcal/mol)**

isomer,relative enthalpy (kcal/mol)
C#C[C@]1(C)CCCC[C@@H](/N=N/C2CCCCC2)CC1,0.0
C#C[C@]1(C)CCCC[C@H](/N=N/C2CCCCC2)CC1,0.5

**C14H22N2O7S (±0.3 kcal/mol)**

isomer,relative enthalpy (kcal/mol)
CC[C@H]1CO[C@@H](OC)C[C@H]1O[C@@H](c1ccc([N+](=O)[O-])[nH]1)S(C)(=O)=O,0.0
CC[C@H]1CO[C@H](OC)C[C@@H]1O[C@H](c1ccc([N+](=O)[O-])[nH]1)S(C)(=O)=O,2.3
CC[C@H]1CO[C@H](OC)C[C@H]1O[C@H](c1ccc([N+](=O)[O-])[nH]1)S(C)(=O)=O,3.0
CC[C@H]1CO[C@H](OC)C[C@H]1O[C@@H](c1ccc([N+](=O)[O-])[nH]1)S(C)(=O)=O,3.1